Computed conformers (isolated molecules, atoms numbered as in the SMILES, hydrogens last, ±0.4 kJ/mol):

O=C(O[C@H]1CCCOC1)[C@@H]1CCCCN1

conformer: shape | ΔE (kJ/mol)
1: O1-C2-O3-C4 4°; C2-O3-C4-C5 169°; O1-C2-C10-C11 -16° | 0.00
2: O1-C2-O3-C4 -3°; C2-O3-C4-C5 163°; O1-C2-C10-C11 146° | 1.46
3: O1-C2-O3-C4 1°; C2-O3-C4-C5 161°; O1-C2-C10-C11 1° | 2.64
4: O1-C2-O3-C4 4°; C2-O3-C4-C5 157°; O1-C2-C10-C11 2° | 2.96
5: O1-C2-O3-C4 1°; C2-O3-C4-C5 154°; O1-C2-C10-C11 140° | 7.66

C=Cc1nc(O)cnc1Br

1: C1-C2-C3-N4 0°; N4-C5-O6-H14 0° | 0.00
2: C1-C2-C3-N4 -156°; N4-C5-O6-H14 0° | 13.58
3: C1-C2-C3-N4 0°; N4-C5-O6-H14 -180° | 17.20

CC(=O)O[C@H]1CO[C@H](OS(=O)(=O)O)C1

1: C1-C2-O4-C5 179°; C2-O4-C5-C6 77°; O7-C8-O9-S10 65°; C8-O9-S10-O11 174°; O9-S10-O13-H22 57°; hydrogen bond O13-H···O7 2.00 Å | 0.00
2: C1-C2-O4-C5 177°; C2-O4-C5-C6 78°; O7-C8-O9-S10 65°; C8-O9-S10-O11 174°; O9-S10-O13-H22 58°; hydrogen bond O13-H···O7 2.01 Å | 0.15
3: C1-C2-O4-C5 -180°; C2-O4-C5-C6 78°; O7-C8-O9-S10 -38°; C8-O9-S10-O11 -42°; O9-S10-O13-H22 -55°; hydrogen bond O13-H···O7 1.92 Å | 6.08
4: C1-C2-O4-C5 180°; C2-O4-C5-C6 168°; O7-C8-O9-S10 -38°; C8-O9-S10-O11 -175°; O9-S10-O13-H22 -55°; hydrogen bond O13-H···O7 1.92 Å | 8.18
5: C1-C2-O4-C5 177°; C2-O4-C5-C6 75°; O7-C8-O9-S10 150°; C8-O9-S10-O11 40°; O9-S10-O13-H22 -79° | 12.87

CC(=O)O[C@H]1CO[C@@H](OS(=O)(=O)O)C1

1: C1-C2-O4-C5 179°; C2-O4-C5-C6 71°; O7-C8-O9-S10 -65°; C8-O9-S10-O11 -41°; O9-S10-O13-H22 -58°; hydrogen bond O13-H···O7 2.00 Å | 0.00
2: C1-C2-O4-C5 177°; C2-O4-C5-C6 173°; O7-C8-O9-S10 -64°; C8-O9-S10-O11 -41°; O9-S10-O13-H22 -54°; hydrogen bond O13-H···O7 1.96 Å | 0.56
3: C1-C2-O4-C5 179°; C2-O4-C5-C6 73°; O7-C8-O9-S10 -100°; C8-O9-S10-O11 179°; O9-S10-O13-H22 73° | 12.17
4: C1-C2-O4-C5 -179°; C2-O4-C5-C6 171°; O7-C8-O9-S10 39°; C8-O9-S10-O11 174°; O9-S10-O13-H22 55°; hydrogen bond O13-H···O7 1.93 Å | 15.05

CS(=O)(=O)CC(=S)OCc1ccncc1

1: C1-S2-C5-C6 66°; S2-C5-C6-S7 -93°; C5-C6-O8-C9 -177°; C6-O8-C9-C10 76°; O8-C9-C10-C11 -150° | 0.00
2: C1-S2-C5-C6 -61°; S2-C5-C6-S7 97°; C5-C6-O8-C9 176°; C6-O8-C9-C10 -75°; O8-C9-C10-C11 149° | 0.01
3: C1-S2-C5-C6 -76°; S2-C5-C6-S7 94°; C5-C6-O8-C9 172°; C6-O8-C9-C10 -165°; O8-C9-C10-C11 -138° | 1.95
4: C1-S2-C5-C6 -86°; S2-C5-C6-S7 -125°; C5-C6-O8-C9 -173°; C6-O8-C9-C10 160°; O8-C9-C10-C11 -57° | 7.25
5: C1-S2-C5-C6 76°; S2-C5-C6-S7 -91°; C5-C6-O8-C9 -178°; C6-O8-C9-C10 -81°; O8-C9-C10-C11 -44° | 7.36

ClCC/C=C/C1CCC1

1: Cl1-C2-C3-C4 177°; C2-C3-C4-C5 114°; C4-C5-C6-C7 -127° | 0.00
2: Cl1-C2-C3-C4 -65°; C2-C3-C4-C5 -118°; C4-C5-C6-C7 -127° | 0.73
3: Cl1-C2-C3-C4 -178°; C2-C3-C4-C5 -116°; C4-C5-C6-C7 53° | 8.53
4: Cl1-C2-C3-C4 -65°; C2-C3-C4-C5 -118°; C4-C5-C6-C7 -51° | 8.67